## Binding of pairs of molecules, calculated (gas phase, best geometry found, against the relaxed molecules far apart, ±0.004 eV)

| pair | binding energy (eV) | closest contact |
| --- | --- | --- |
| CC(=O)[O-] (acetate) with c1cnc[nH]1 | 1.290 | O···H 1.63 Å |